**Car of single atoms of C and O, C22O4, calculated**

Start (Å):
C (-4.75, 0.05, 0.03); C (-3.48, 0.04, -0.05); C (-1.97, -0.00, -0.10); C (-0.52, 0.02, -0.04); C (0.92, -0.06, 0.11); C (2.15, 0.02, 0.00); C (3.61, -0.00, -0.06); C (4.75, 0.33, -0.05); C (4.85, 1.72, 0.08); C (3.59, 1.82, -0.01); C (2.43, 2.26, 0.12); C (1.75, 3.45, 0.06); C (0.61, 3.79, -0.05); C (-0.75, 3.85, -0.02); C (-2.17, 3.39, -0.04); C (-2.66, 2.32, 0.15); C (-3.94, 2.08, 0.01); C (-4.90, 1.44, -0.04); O (-1.58, -1.41, -0.04); O (-4.23, -1.32, 0.06); O (-3.49, -2.57, -0.09); O (-2.20, -2.71, 0.05); C (4.19, -1.47, -0.12); C (1.51, -1.42, 0.05); C (2.27, -2.60, 0.04); C (3.62, -2.53, -0.03)

Relaxed: C22O2 and O2
Energy released: 2813 kJ/mol, ±2%

Relaxed positions (Å):
C (-3.94, 0.39, 0.01); C (-3.17, -0.77, -0.03); C (-2.10, -1.52, -0.05); C (-0.76, -1.85, -0.06); C (0.55, -1.72, -0.06); C (1.69, -0.83, -0.04); C (2.76, -0.02, -0.02); C (3.96, 0.81, -0.00); C (4.37, 2.07, 0.03); C (3.73, 3.25, 0.06); C (2.97, 4.22, 0.09); C (1.84, 4.96, 0.11); C (0.65, 5.27, 0.12); C (-0.70, 5.18, 0.13); C (-1.83, 4.72, 0.12); C (-2.88, 3.88, 0.10); C (-3.57, 2.85, 0.07); C (-4.19, 1.66, 0.04); O (-1.73, -2.88, -0.09); O (-4.58, -0.87, -0.02); O (-3.82, -5.08, -0.22); O (-2.85, -5.76, 0.04); C (4.09, -0.59, -0.04); C (1.87, -2.25, -0.08); C (3.14, -2.71, -0.10); C (4.17, -1.95, -0.08)

**House of single atoms of B, B16**

Start (Å):
B (-3.40, -0.07, -0.01); B (-1.87, -0.07, -0.16); B (-0.29, 0.02, 0.03); B (1.37, 0.02, 0.04); B (3.00, -0.07, -0.17); B (3.54, 1.20, 0.01); B (3.56, 2.82, -0.05); B (3.40, 4.46, 0.05); B (2.43, 5.78, -0.04); B (1.31, 6.86, -0.02); B (0.09, 8.16, 0.07); B (-0.93, 7.22, -0.01); B (-2.16, 6.01, -0.06); B (-3.28, 4.87, -0.02); B (-3.55, 3.24, 0.11); B (-3.56, 1.66, 0.13)

Relaxed: B16
Energy released: 976 kJ/mol, ±2%

Relaxed positions (Å):
B (-3.06, 0.45, 0.25); B (-1.56, 0.82, 0.33); B (0.01, 0.42, 0.49); B (1.38, -0.29, 0.51); B (2.61, 0.15, -0.23); B (1.61, 1.32, -0.27); B (1.01, 2.82, -0.34); B (0.98, 4.37, -0.16); B (1.18, 5.99, 0.12); B (1.27, 7.52, 0.41); B (0.01, 8.37, 0.39); B (-0.37, 6.90, 0.13); B (-0.40, 5.29, -0.14); B (-0.49, 3.71, -0.39); B (-1.67, 2.63, -0.53); B (-2.84, 1.64, -0.66)